## Bonds broken and formed (computed, gas phase, 298.15 K, bond dissociation enthalpies in kJ/mol, machine-learned potential, ±2 kJ/mol)

CN(C)c1ncc(Cc2ccccc2)cn1 + Cl -> CN(C)c1ncc(C(Cl)c2ccccc2)cn1 + [H][H]: ΔH 67 kJ/mol
  broken: C-H in CN(C)c1ncc(Cc2ccccc2)cn1 344, Cl-H in Cl 431
  formed: C-Cl in CN(C)c1ncc(C(Cl)c2ccccc2)cn1 273, H-H in [H][H] 435

COC(=O)c1cnc(C#N)nc1 + OO -> COC(=O)O + N#Cc1ncc(O)cn1: ΔH -277 kJ/mol
  broken: C-C in COC(=O)c1cnc(C#N)nc1 452, O-O in OO 210
  formed: C-O in COC(=O)O 468, C-O in N#Cc1ncc(O)cn1 471

COC(=O)c1cnc(C(C)(C)C)nc1 + S -> COC(=O)S + CC(C)(C)c1ncccn1: ΔH 25 kJ/mol
  broken: C-C in COC(=O)c1cnc(C(C)(C)C)nc1 455, S-H in S 380
  formed: C-S in COC(=O)S 332, C-H in CC(C)(C)c1ncccn1 478

COC(=O)c1cnc(C(C)C)nc1 + Cl -> COC(=O)c1cnc(C(C)C)nc1Cl + [H][H]: ΔH 74 kJ/mol
  broken: C-H in COC(=O)c1cnc(C(C)C)nc1 448, Cl-H in Cl 431
  formed: C-Cl in COC(=O)c1cnc(C(C)C)nc1Cl 370, H-H in [H][H] 435

COC(=O)c1cnc(C(N)=O)nc1 + [H][H] -> NC(=O)c1ncc(C=O)cn1 + CO: ΔH 42 kJ/mol
  broken: C-O in COC(=O)c1cnc(C(N)=O)nc1 427, H-H in [H][H] 435
  formed: C-H in NC(=O)c1ncc(C=O)cn1 382, O-H in CO 438

COC(=O)c1cnc(C)nc1 + Cl -> COC(=O)c1cnc(CCl)nc1 + [H][H]: ΔH 81 kJ/mol
  broken: C-H in COC(=O)c1cnc(C)nc1 385, Cl-H in Cl 431
  formed: C-Cl in COC(=O)c1cnc(CCl)nc1 300, H-H in [H][H] 435